## Vibrations, calculated (gas phase, harmonic)

### C=C[C@@H](O)O/C=C/[S@@](C)=O, C6H10O3S

Vibrational wavenumbers, cm⁻¹: 49, 58, 106, 110, 139, 189, 219, 234, 284, 325, 358, 386, 404, 471, 495, 566, 629, 694, 707, 781, 829, 932, 950, 973, 974, 982, 985, 1020, 1090, 1112, 1142, 1199, 1241, 1285, 1319, 1328, 1348, 1399, 1436, 1453, 1462, 1470, 1666, 1700, 3043, 3055, 3151, 3159, 3163, 3182, 3210, 3218, 3260, 3811
Zero-point energy: 4.262 eV
Entropy at 298.15 K (vibrations below 60 cm^-1 counted as 60): 445.8 J/(mol K)
Rotational constants (GHz): 3.026, 0.487, 0.440

### C=C[C@@H](O)O/C=C/[S@](C)=O, C6H10O3S

Vibrational wavenumbers, cm⁻¹: 52, 63, 88, 113, 152, 185, 234, 265, 278, 320, 346, 377, 399, 456, 530, 562, 613, 693, 707, 779, 834, 942, 950, 967, 973, 982, 1000, 1023, 1041, 1114, 1155, 1198, 1241, 1303, 1316, 1327, 1343, 1372, 1442, 1453, 1462, 1470, 1664, 1697, 3042, 3045, 3149, 3158, 3158, 3191, 3208, 3217, 3252, 3804
Zero-point energy: 4.259 eV
Entropy at 298.15 K (vibrations below 60 cm^-1 counted as 60): 445.4 J/(mol K)
Rotational constants (GHz): 3.369, 0.449, 0.433

### C=C[C@@H](O)O/C=C\[S@@](C)=O, C6H10O3S

Vibrational wavenumbers, cm⁻¹: 47, 57, 99, 147, 161, 209, 235, 256, 283, 309, 348, 398, 476, 546, 569, 621, 686, 693, 714, 748, 790, 922, 957, 962, 964, 973, 990, 1015, 1039, 1067, 1094, 1191, 1238, 1308, 1332, 1337, 1372, 1385, 1449, 1458, 1472, 1476, 1658, 1700, 3021, 3046, 3140, 3152, 3159, 3164, 3180, 3215, 3255, 3536
Zero-point energy: 4.254 eV
Entropy at 298.15 K (vibrations below 60 cm^-1 counted as 60): 436.7 J/(mol K)
Rotational constants (GHz): 2.324, 0.704, 0.619

### C=C[C@@H](O)O/C=C\[S@](C)=O, C6H10O3S

Vibrational wavenumbers, cm⁻¹: 52, 74, 108, 142, 174, 207, 225, 254, 295, 322, 359, 406, 440, 552, 568, 632, 691, 699, 718, 760, 794, 925, 957, 963, 967, 976, 993, 1015, 1038, 1064, 1112, 1196, 1251, 1308, 1329, 1335, 1382, 1390, 1449, 1455, 1476, 1476, 1653, 1700, 3019, 3051, 3128, 3153, 3158, 3177, 3178, 3217, 3256, 3498
Zero-point energy: 4.260 eV
Entropy at 298.15 K (vibrations below 60 cm^-1 counted as 60): 433.4 J/(mol K)
Rotational constants (GHz): 1.941, 0.777, 0.717